Computed conformers (gas phase, atoms numbered as in the SMILES, hydrogens last, machine-learned potential, ±0.4 kJ/mol)

C#C[C@H]1C[C@]23CCCC[C@H](/C(C)=N/O)[C@@H]2CC[C@@]3(S)N1C(N)=O:

| conformer | shape | ΔE (kJ/mol) |
| --- | --- | --- |
| 1 | C9-C10-C11-C12 -39°; C11-N13-O14-H40 180°; C17-C18-S19-H46 63°; C18-N20-C21-N22 -163°; N20-C21-N22-H47 -167° | 0.00 |
| 2 | C9-C10-C11-C12 160°; C11-N13-O14-H40 -178°; C17-C18-S19-H46 159°; C18-N20-C21-N22 26°; N20-C21-N22-H47 -38° | 5.81 |
| 3 | C9-C10-C11-C12 68°; C11-N13-O14-H40 177°; C17-C18-S19-H46 83°; C18-N20-C21-N22 35°; N20-C21-N22-H47 29° | 8.76 |
| 4 | C9-C10-C11-C12 -36°; C11-N13-O14-H40 178°; C17-C18-S19-H46 154°; C18-N20-C21-N22 30°; N20-C21-N22-H47 -33° | 14.28 |
| 5 | C9-C10-C11-C12 -18°; C11-N13-O14-H40 -176°; C17-C18-S19-H46 70°; C18-N20-C21-N22 -162°; N20-C21-N22-H47 -167° | 18.80 |

C#C[C@H]1C[C@]23CCCC[C@H](/C(C)=N\O)[C@H]2CC[C@@]3(S)N1C(N)=O:

| conformer | shape | ΔE (kJ/mol) |
| --- | --- | --- |
| 1 | C9-C10-C11-C12 -51°; C11-N13-O14-H40 -179°; C17-C18-S19-H46 72°; C18-N20-C21-N22 -166°; N20-C21-N22-H47 -27° | 0.00 |
| 2 | C9-C10-C11-C12 122°; C11-N13-O14-H40 -179°; C17-C18-S19-H46 72°; C18-N20-C21-N22 -166°; N20-C21-N22-H47 -27° | 2.73 |
| 3 | C9-C10-C11-C12 -50°; C11-N13-O14-H40 -178°; C17-C18-S19-H46 74°; C18-N20-C21-N22 32°; N20-C21-N22-H47 166° | 12.58 |

C#C[C@H]1C[C@]23CCCC[C@@H](/C(C)=N/O)[C@@H]2CC[C@@]3(S)N1C(N)=O:

| conformer | shape | ΔE (kJ/mol) |
| --- | --- | --- |
| 1 | C9-C10-C11-C12 -74°; C11-N13-O14-H40 -178°; C17-C18-S19-H46 62°; C18-N20-C21-N22 -163°; N20-C21-N22-H47 -25° | 0.00 |
| 2 | C9-C10-C11-C12 -158°; C11-N13-O14-H40 179°; C17-C18-S19-H46 62°; C18-N20-C21-N22 -163°; N20-C21-N22-H47 -167° | 1.91 |
| 3 | C9-C10-C11-C12 64°; C11-N13-O14-H40 179°; C17-C18-S19-H46 63°; C18-N20-C21-N22 -162°; N20-C21-N22-H47 -167° | 4.64 |

CO/C(CF)=N/Cc1ccc(C(F)(F)F)cc1:

| conformer | shape | ΔE (kJ/mol) |
| --- | --- | --- |
| 1 | C1-O2-C3-C4 -177°; O2-C3-C4-F5 -130°; C3-N6-C7-C8 148°; N6-C7-C8-C9 15°; C10-C11-C12-F13 -119° | 0.00 |
| 2 | C1-O2-C3-C4 -178°; O2-C3-C4-F5 -126°; C3-N6-C7-C8 -111°; N6-C7-C8-C9 -62°; C10-C11-C12-F13 -33° | 0.82 |
| 3 | C1-O2-C3-C4 179°; O2-C3-C4-F5 123°; C3-N6-C7-C8 116°; N6-C7-C8-C9 75°; C10-C11-C12-F13 167° | 0.95 |
| 4 | C1-O2-C3-C4 179°; O2-C3-C4-F5 124°; C3-N6-C7-C8 115°; N6-C7-C8-C9 -109°; C10-C11-C12-F13 -160° | 0.97 |
| 5 | C1-O2-C3-C4 175°; O2-C3-C4-F5 140°; C3-N6-C7-C8 -65°; N6-C7-C8-C9 127°; C10-C11-C12-F13 30° | 1.73 |